Conformers of O=CC/C(O)=C/CCO (calculated, gas phase, atoms numbered as in the SMILES, hydrogens last, ±0.1 kcal/mol)

conformer: shape | energy above the lowest (kcal/mol)
1: O1-C2-C3-C4 -135°; C2-C3-C4-O5 -70°; C3-C4-O5-H13 156°; C4-C6-C7-C8 76°; C6-C7-C8-O9 -71°; hydrogen bond O5-H···O9 1.82 Å | 0.00
2: O1-C2-C3-C4 -134°; C2-C3-C4-O5 -64°; C3-C4-O5-H13 -160°; C4-C6-C7-C8 -73°; C6-C7-C8-O9 73°; hydrogen bond O5-H···O9 1.81 Å | 0.51
3: O1-C2-C3-C4 -143°; C2-C3-C4-O5 61°; C3-C4-O5-H13 160°; C4-C6-C7-C8 73°; C6-C7-C8-O9 -73°; hydrogen bond O5-H···O9 1.81 Å | 0.63
4: O1-C2-C3-C4 -136°; C2-C3-C4-O5 -68°; C3-C4-O5-H13 171°; C4-C6-C7-C8 -26°; C6-C7-C8-O9 70°; hydrogen bond O5-H···O9 1.72 Å | 1.23